# Geometry of C/C=C/C(=O)OCC(C)=O, C7H10O3 (calculated, gas phase, Å, at the energy minimum)

Rotational constants (GHz): 3.769, 0.572, 0.559

20
C/C=C/C(=O)OCC(C)=O
H -0.2778 -0.0426 2.6959
O -1.1706 -0.8697 0.4757
H -1.5606 1.2391 -1.1050
C 1.7235 0.6382 3.3605
H 2.0112 0.0127 0.6715
C 1.0229 -0.1299 1.0859
C -0.4717 -1.3244 -2.0129
H 0.1283 -1.6851 -2.8450
C 0.7399 0.1303 2.3639
H -0.3084 1.4697 -2.3172
C -1.4698 -0.3126 -2.5578
H 1.7934 -0.0448 4.2075
H -2.0237 1.7242 -2.7529
O -2.3223 -0.7138 -3.3152
H 2.7126 0.7552 2.9234
O 0.4599 -0.7939 -1.0710
H -1.0296 -2.1505 -1.5791
C -0.0253 -0.6326 0.1801
C -1.3322 1.1296 -2.1653
H 1.4003 1.6009 3.7570